Reaction energies, calculated (gas phase, 298.15 K, machine-learned potential, ±2 kJ/mol)

reaction: type, heat of reaction (kJ/mol), ΔG (kJ/mol)
ClCc1cnns1 + ClCl (chlorine) -> ClCc1snnc1Cl + Cl (hydrogen chloride): chlorination of the aromatic ring, -111, -108
ClCc1cnns1 + O[N+](=O)[O-] (nitric acid) -> O=[N+]([O-])c1nnsc1CCl + O (water): nitration of the aromatic ring with nitric acid, -90, -83
NN1C=CC=CC1 + Br (hydrogen bromide) -> NN1C=CCC(Br)C1: addition of hydrogen bromide to the C=C bond, -62, -17
NN1C=CC=CC1 + Cl (hydrogen chloride) -> NN1CC=CCC1Cl: addition of hydrogen chloride to the C=C bond, -41, 5
NCCCCl + C (methane) -> CCCl (chloroethane) + CCN (ethylamine): exchange of groups with methane, 14, 5
NCCCCl + ClCl (chlorine) -> NCCC(Cl)Cl + Cl (hydrogen chloride): chlorination of a saturated carbon, -116, -114
FC(F)C1CCNCN1 + C (methane) -> CC1CCNCN1 + FCF: exchange of groups with methane, 36, 29
FC(F)C1CCNCN1 + ClCl (chlorine) -> FC(F)(Cl)C1CCNCN1 + Cl (hydrogen chloride): chlorination of a saturated carbon, -120, -116
COCCC(=O)CCO + ClCl (chlorine) -> COC(Cl)CC(=O)CCO + Cl (hydrogen chloride): chlorination of a saturated carbon, -130, -131
COCCC(=O)CCO -> COCCC(=O)CC=O + [H][H] (hydrogen): loss of hydrogen from the alcohol, 83, 46
C#CCCC#CBr + C (methane) -> C#CC (propyne) + CCC#CBr: exchange of groups with methane, 7, 2
C#CCCC#CBr + [H][H] (hydrogen) -> C#CCCC=CBr: hydrogenation of the C#C bond to C=C, -200, -160
CN(C)C(=O)CB(O)O + O (water) -> CNC (dimethylamine) + O=C(O)CB(O)O: hydrolysis of the C(=O)-N bond, 31, 28
CN(C)C(=O)CB(O)O + C (methane) -> CB(O)O + CC(=O)N(C)C: exchange of groups with methane, 32, 19
CC#CC=CC=CBr + C (methane) -> C=CBr + CC#CC=CC: exchange of groups with methane, 38, 28
CC#CC=CC=CBr + O (water) -> CC#CCC(O)C=CBr: addition of water to the C=C bond, -14, 33
Sc1ccnc(Cl)n1 + ClCl (chlorine) -> Sc1cc(Cl)nc(Cl)n1 + Cl (hydrogen chloride): chlorination of the aromatic ring, -124, -122
Sc1ccnc(Cl)n1 + O[N+](=O)[O-] (nitric acid) -> O=[N+]([O-])c1cc(S)nc(Cl)n1 + O (water): nitration of the aromatic ring with nitric acid, -104, -98
COC(CC#N)OC + O (water) -> COC(CC(N)=O)OC: addition of water to the C≡N bond, -80, -31
COC(CC#N)OC + ClCl (chlorine) -> COC(CC#N)OCCl + Cl (hydrogen chloride): chlorination of a saturated carbon, -134, -130
NC(F)CB(O)O + C (methane) -> CCB(O)O + NCF: exchange of groups with methane, 52, 39
NC(F)CB(O)O + ClCl (chlorine) -> NC(F)(Cl)CB(O)O + Cl (hydrogen chloride): chlorination of a saturated carbon, -128, -125
C=CC=CC=CC#N + O (water) -> C=CCC(O)C=CC#N: addition of water to the C=C bond, -7, 40
C=CC=CC=CC#N + BrBr (bromine) -> C=CC(Br)C(Br)C=CC#N: addition of bromine to the C=C bond, -73, -26